Bonds broken and formed (computed, gas phase, 298.15 K, bond dissociation enthalpies in kJ/mol, machine-learned potential, ±2 kJ/mol)

N#CCC(=O)NCC(F)(F)F + Br (hydrogen bromide) -> FC(F)(F)CBr + N#CCC(N)=O
Broken: C-N in N#CCC(=O)NCC(F)(F)F 416.7, Br-H in Br (hydrogen bromide) 364.7
Formed: C-Br in FC(F)(F)CBr 288.2, N-H in N#CCC(N)=O 482.6
ΔH = 781.4 - 770.8 = 10.6 kJ/mol

N#CCC(=O)NCC1CC1 + S (hydrogen sulfide) -> SC1CC1 (mercaptocyclopropane) + CNC(=O)CC#N
Broken: C-C in N#CCC(=O)NCC1CC1 390.0, S-H in S (hydrogen sulfide) 380.5
Formed: C-S in SC1CC1 (mercaptocyclopropane) 349.3, C-H in CNC(=O)CC#N 394.1
ΔH = 770.5 - 743.4 = 27.1 kJ/mol

N#CCC(=O)NCC1CCC1 + F (hydrogen fluoride) -> FCC1CCC1 (fluoromethylcyclobutane) + N#CCC(N)=O
Broken: C-N in N#CCC(=O)NCC1CCC1 415.3, F-H in F (hydrogen fluoride) 570.3
Formed: C-F in FCC1CCC1 (fluoromethylcyclobutane) 469.6, N-H in N#CCC(N)=O 482.6
ΔH = 985.6 - 952.2 = 33.4 kJ/mol